Computed bonds broken and formed (gas phase, 298.15 K, bond dissociation enthalpies in kcal/mol, ±0.5 kcal/mol):

OCCCc1cncnn1 + N (ammonia) -> NO (hydroxylamine) + CCCc1cncnn1; broken O-C in OCCCc1cncnn1 96.4, N-H in N (ammonia) 107.2; formed O-N in NO (hydroxylamine) 63.6, C-H in CCCc1cncnn1 101.6; ΔH 203.6 - 165.2 = 38.4 kcal/mol

C#Cc1cc(C(=O)O)n[nH]1 + ClCl (chlorine) -> C#Cc1cc(Cl)n[nH]1 + O=C(O)Cl; broken C-C in C#Cc1cc(C(=O)O)n[nH]1 110.2, Cl-Cl in ClCl (chlorine) 57.8; formed C-Cl in C#Cc1cc(Cl)n[nH]1 99.5, C-Cl in O=C(O)Cl 84.1; ΔH 168.0 - 183.6 = -15.6 kcal/mol

CCOC1CCNCC1 + [H][H] (hydrogen) -> C1CCNCC1 (piperidine) + CCO (ethanol); broken C-O in CCOC1CCNCC1 86.7, H-H in [H][H] (hydrogen) 104.1; formed C-H in C1CCNCC1 (piperidine) 99.1, O-H in CCO (ethanol) 104.8; ΔH 190.8 - 203.9 = -13.1 kcal/mol

CN(C)c1cocc1CO + N (ammonia) -> CN(C)N + OCc1ccoc1; broken N-C in CN(C)c1cocc1CO 101.2, N-H in N (ammonia) 107.2; formed N-N in CN(C)N 62.4, C-H in OCc1ccoc1 120.4; ΔH 208.4 - 182.8 = 25.6 kcal/mol